# Conformers (computed, gas phase, atoms numbered as in the SMILES, hydrogens last, ±0.004 eV)

## CS[C@@]1(N)CC[C@@H]1N(CC(C)=O)c1nnn[nH]1

{"conformer": "1", "shape": "C1-S2-C3-N4 -176°; S2-C3-N4-H21 50°; C6-C7-N8-C9 29°; C7-N8-C9-C10 70°; N8-C9-C10-C11 160°", "relative_energy_ev": 0.000}
{"conformer": "2", "shape": "C1-S2-C3-N4 31°; S2-C3-N4-H21 -70°; C6-C7-N8-C9 13°; C7-N8-C9-C10 70°; N8-C9-C10-C11 168°", "relative_energy_ev": 0.050}
{"conformer": "3", "shape": "C1-S2-C3-N4 -47°; S2-C3-N4-H21 -64°; C6-C7-N8-C9 31°; C7-N8-C9-C10 72°; N8-C9-C10-C11 158°", "relative_energy_ev": 0.079}
{"conformer": "4", "shape": "C1-S2-C3-N4 177°; S2-C3-N4-H21 -51°; C6-C7-N8-C9 118°; C7-N8-C9-C10 74°; N8-C9-C10-C11 60°; hydrogen bond N17-H···N4 2.02 Å", "relative_energy_ev": 0.090}

## CS[C@@]1(N)CC[C@H]1N(CC(C)=O)c1nnn[nH]1

{"conformer": "1", "shape": "C1-S2-C3-N4 60°; S2-C3-N4-H21 159°; C6-C7-N8-C9 -29°; C7-N8-C9-C10 143°; N8-C9-C10-C11 154°; hydrogen bond N17-H···N4 1.96 Å", "relative_energy_ev": 0.000}
{"conformer": "2", "shape": "C1-S2-C3-N4 -177°; S2-C3-N4-H21 56°; C6-C7-N8-C9 -43°; C7-N8-C9-C10 -72°; N8-C9-C10-C11 -155°; hydrogen bond N17-H···N4 1.99 Å", "relative_energy_ev": 0.049}
{"conformer": "3", "shape": "C1-S2-C3-N4 -70°; S2-C3-N4-H21 162°; C6-C7-N8-C9 -27°; C7-N8-C9-C10 101°; N8-C9-C10-C11 59°; hydrogen bond N17-H···N4 1.96 Å", "relative_energy_ev": 0.054}
{"conformer": "4", "shape": "C1-S2-C3-N4 -61°; S2-C3-N4-H21 60°; C6-C7-N8-C9 -37°; C7-N8-C9-C10 133°; N8-C9-C10-C11 -81°; hydrogen bond N4-H···N14 2.22 Å; hydrogen bond N17-H···O12 2.03 Å", "relative_energy_ev": 0.069}
{"conformer": "5", "shape": "C1-S2-C3-N4 -165°; S2-C3-N4-H21 53°; C6-C7-N8-C9 -30°; C7-N8-C9-C10 103°; N8-C9-C10-C11 59°; hydrogen bond N17-H···N4 1.97 Å", "relative_energy_ev": 0.115}

## CS[C@@]1(N)CCNCC[C@H]1C(C)(C)S(N)(=O)=O

{"conformer": "1", "shape": "C1-S2-C3-N4 -21°; S2-C3-N4-H21 -52°; C9-C10-C11-C12 -155°; C10-C11-S14-N15 -54°; C11-S14-N15-H39 91°; hydrogen bond N4-H···O17 1.98 Å", "relative_energy_ev": 0.000}
{"conformer": "2", "shape": "C1-S2-C3-N4 -178°; S2-C3-N4-H21 84°; C9-C10-C11-C12 -60°; C10-C11-S14-N15 -73°; C11-S14-N15-H39 62°; hydrogen bond N4-H···O17 2.18 Å; hydrogen bond N15-H···N4 1.99 Å", "relative_energy_ev": 0.037}
{"conformer": "3", "shape": "C1-S2-C3-N4 -62°; S2-C3-N4-H21 66°; C9-C10-C11-C12 38°; C10-C11-S14-N15 -61°; C11-S14-N15-H39 106°", "relative_energy_ev": 0.084}
{"conformer": "4", "shape": "C1-S2-C3-N4 -58°; S2-C3-N4-H21 179°; C9-C10-C11-C12 41°; C10-C11-S14-N15 -178°; C11-S14-N15-H39 115°", "relative_energy_ev": 0.099}
{"conformer": "5", "shape": "C1-S2-C3-N4 -62°; S2-C3-N4-H21 -49°; C9-C10-C11-C12 -60°; C10-C11-S14-N15 174°; C11-S14-N15-H39 120°; hydrogen bond N4-H···O17 1.98 Å", "relative_energy_ev": 0.147}

## CS[C@@]1(N)CN(/C=N/O/C=N\O)C[C@@]1(F)CC(=O)Br

{"conformer": "1", "shape": "C1-S2-C3-N4 -60°; S2-C3-N4-H23 -178°; C5-N6-C7-N8 165°; C7-N8-O9-C10 179°; N8-O9-C10-N11 180°; hydrogen bond N4-H···O18 2.18 Å", "relative_energy_ev": 0.000}
{"conformer": "2", "shape": "C1-S2-C3-N4 40°; S2-C3-N4-H23 60°; C5-N6-C7-N8 -169°; C7-N8-O9-C10 180°; N8-O9-C10-N11 180°", "relative_energy_ev": 0.030}
{"conformer": "3", "shape": "C1-S2-C3-N4 -85°; S2-C3-N4-H23 168°; C5-N6-C7-N8 -16°; C7-N8-O9-C10 173°; N8-O9-C10-N11 178°", "relative_energy_ev": 0.063}
{"conformer": "4", "shape": "C1-S2-C3-N4 35°; S2-C3-N4-H23 -63°; C5-N6-C7-N8 10°; C7-N8-O9-C10 180°; N8-O9-C10-N11 -179°", "relative_energy_ev": 0.109}
{"conformer": "5", "shape": "C1-S2-C3-N4 -141°; S2-C3-N4-H23 -42°; C5-N6-C7-N8 167°; C7-N8-O9-C10 -176°; N8-O9-C10-N11 180°", "relative_energy_ev": 0.187}

## CS[C@@]1(N)N[C@@](Br)(C(N)=O)CC[C@H]1CO

{"conformer": "1", "shape": "C1-S2-C3-N4 56°; S2-C3-N4-H19 175°; N5-C6-C8-N9 166°; C6-C8-N9-H22 169°; C12-C13-C14-O15 68°; S2 on C3 equatorial; N4 on C3 axial; Br7 on C6 axial; C8 on C6 equatorial; C14 on C13 axial", "relative_energy_ev": 0.000}
{"conformer": "2", "shape": "C1-S2-C3-N4 54°; S2-C3-N4-H19 58°; N5-C6-C8-N9 164°; C6-C8-N9-H22 26°; C12-C13-C14-O15 -46°; S2 on C3 equatorial; N4 on C3 axial; Br7 on C6 axial; C8 on C6 equatorial; C14 on C13 axial", "relative_energy_ev": 0.170}
{"conformer": "3", "shape": "C1-S2-C3-N4 44°; S2-C3-N4-H19 -90°; N5-C6-C8-N9 9°; C6-C8-N9-H22 12°; C12-C13-C14-O15 -151°; S2 on C3 equatorial; N4 on C3 axial; Br7 on C6 axial; C8 on C6 equatorial; C14 on C13 axial", "relative_energy_ev": 0.219}
{"conformer": "4", "shape": "C1-S2-C3-N4 -59°; S2-C3-N4-H19 73°; N5-C6-C8-N9 -170°; C6-C8-N9-H22 26°; C12-C13-C14-O15 -150°; hydrogen bond N5-H···O10 2.04 Å", "relative_energy_ev": 0.235}
{"conformer": "5", "shape": "C1-S2-C3-N4 -57°; S2-C3-N4-H19 53°; N5-C6-C8-N9 145°; C6-C8-N9-H22 -14°; C12-C13-C14-O15 45°; S2 on C3 axial; N4 on C3 equatorial; Br7 on C6 equatorial; C8 on C6 axial; C14 on C13 equatorial", "relative_energy_ev": 0.282}

## CS[C@@]1(N)N[C@](Br)(C(N)=O)CC[C@@H]1CO

{"conformer": "1", "shape": "C1-S2-C3-N4 178°; S2-C3-N4-H19 -55°; N5-C6-C8-N9 -171°; C6-C8-N9-H22 -29°; C12-C13-C14-O15 162°", "relative_energy_ev": 0.000}
{"conformer": "2", "shape": "C1-S2-C3-N4 180°; S2-C3-N4-H19 -72°; N5-C6-C8-N9 -172°; C6-C8-N9-H22 -31°; C12-C13-C14-O15 -63°; hydrogen bond N4-H···O15 2.08 Å", "relative_energy_ev": 0.006}
{"conformer": "3", "shape": "C1-S2-C3-N4 -179°; S2-C3-N4-H19 86°; N5-C6-C8-N9 171°; C6-C8-N9-H22 -176°; C12-C13-C14-O15 -48°; hydrogen bond N4-H···O10 2.29 Å; hydrogen bond O15-H···N4 2.03 Å", "relative_energy_ev": 0.101}
{"conformer": "4", "shape": "C1-S2-C3-N4 -171°; S2-C3-N4-H19 27°; N5-C6-C8-N9 -2°; C6-C8-N9-H22 -173°; C12-C13-C14-O15 -55°; S2 on C3 equatorial; N4 on C3 axial; Br7 on C6 equatorial; C8 on C6 axial; C14 on C13 equatorial; hydrogen bond N4-H···O15 2.00 Å; hydrogen bond N9-H···N4 1.94 Å", "relative_energy_ev": 0.191}
{"conformer": "5", "shape": "C1-S2-C3-N4 -67°; S2-C3-N4-H19 87°; N5-C6-C8-N9 -160°; C6-C8-N9-H22 -16°; C12-C13-C14-O15 62°; S2 on C3 equatorial; N4 on C3 axial; Br7 on C6 equatorial; C8 on C6 axial; C14 on C13 equatorial; hydrogen bond N4-H···O10 2.18 Å", "relative_energy_ev": 0.284}